Molecules relaxed and distorted: computed positions (Å); atoms in the order of the SMILES, hydrogens last

**C=CCC(=N)OC[S@@](C)=O**

Relaxed:
| atom | x (Å) | y (Å) | z (Å) |
| --- | --- | --- | --- |
| C1 | 2.240 | 3.196 | 0.727 |
| C2 | 2.146 | 1.945 | 1.176 |
| C3 | 0.849 | 1.271 | 1.492 |
| C4 | 0.503 | 0.180 | 0.515 |
| N5 | 0.969 | -0.028 | -0.644 |
| O6 | -0.462 | -0.620 | 1.034 |
| C7 | -0.932 | -1.634 | 0.173 |
| S8 | -2.153 | -0.945 | -0.996 |
| C9 | -2.067 | -2.356 | -2.107 |
| O10 | -3.466 | -1.013 | -0.312 |
| H11 | 1.357 | 3.803 | 0.574 |
| H12 | 3.198 | 3.644 | 0.509 |
| H13 | 3.047 | 1.360 | 1.318 |
| H14 | 0.029 | 1.992 | 1.481 |
| H15 | 0.867 | 0.830 | 2.489 |
| H16 | 1.674 | 0.669 | -0.861 |
| H17 | -0.114 | -2.096 | -0.376 |
| H18 | -1.485 | -2.341 | 0.787 |
| H19 | -2.847 | -2.210 | -2.849 |
| H20 | -1.090 | -2.378 | -2.585 |
| H21 | -2.259 | -3.270 | -1.547 |

10.5 kcal/mol higher:
| atom | x (Å) | y (Å) | z (Å) |
| --- | --- | --- | --- |
| C1 | 2.235 | 3.167 | 0.765 |
| C2 | 2.150 | 1.962 | 1.146 |
| C3 | 0.848 | 1.270 | 1.498 |
| C4 | 0.514 | 0.176 | 0.520 |
| N5 | 0.983 | -0.040 | -0.678 |
| O6 | -0.453 | -0.591 | 1.022 |
| C7 | -0.894 | -1.627 | 0.174 |
| S8 | -2.170 | -0.955 | -0.968 |
| C9 | -2.061 | -2.348 | -2.103 |
| O10 | -3.477 | -1.009 | -0.330 |
| H11 | 1.345 | 3.828 | 0.579 |
| H12 | 3.221 | 3.671 | 0.507 |
| H13 | 3.032 | 1.328 | 1.334 |
| H14 | -0.018 | 2.012 | 1.481 |
| H15 | 0.869 | 0.834 | 2.498 |
| H16 | 1.663 | 0.657 | -0.878 |
| H17 | -0.110 | -2.073 | -0.368 |
| H18 | -1.499 | -2.349 | 0.773 |
| H19 | -2.836 | -2.244 | -2.882 |
| H20 | -1.088 | -2.413 | -2.569 |
| H21 | -2.245 | -3.288 | -1.549 |

**COc1ccc([C@@H](Cl)CCCl)cc1**

Relaxed:
| atom | x (Å) | y (Å) | z (Å) |
| --- | --- | --- | --- |
| C1 | 3.287 | 1.677 | -2.071 |
| O2 | 3.165 | 0.691 | -1.063 |
| C3 | 1.913 | 0.247 | -0.788 |
| C4 | 1.825 | -0.750 | 0.189 |
| C5 | 0.595 | -1.270 | 0.541 |
| C6 | -0.577 | -0.811 | -0.069 |
| C7 | -1.925 | -1.312 | 0.354 |
| Cl8 | -2.018 | -3.108 | 0.208 |
| C9 | -2.282 | -0.942 | 1.788 |
| C10 | -2.243 | 0.552 | 2.034 |
| Cl11 | -3.463 | 1.413 | 1.044 |
| C12 | -0.478 | 0.174 | -1.040 |
| C13 | 0.758 | 0.709 | -1.408 |
| H14 | 4.346 | 1.902 | -2.144 |
| H15 | 2.926 | 1.304 | -3.030 |
| H16 | 2.740 | 2.583 | -1.805 |
| H17 | 2.736 | -1.102 | 0.652 |
| H18 | 0.541 | -2.056 | 1.284 |
| H19 | -2.685 | -0.933 | -0.324 |
| H20 | -1.563 | -1.411 | 2.463 |
| H21 | -3.269 | -1.335 | 2.029 |
| H22 | -2.473 | 0.782 | 3.070 |
| H23 | -1.279 | 0.978 | 1.771 |
| H24 | -1.375 | 0.545 | -1.518 |
| H25 | 0.797 | 1.473 | -2.168 |

7.1 kcal/mol higher:
| atom | x (Å) | y (Å) | z (Å) |
| --- | --- | --- | --- |
| C1 | 3.278 | 1.685 | -2.101 |
| O2 | 3.153 | 0.666 | -1.053 |
| C3 | 1.895 | 0.247 | -0.766 |
| C4 | 1.835 | -0.725 | 0.167 |
| C5 | 0.570 | -1.275 | 0.525 |
| C6 | -0.556 | -0.808 | -0.064 |
| C7 | -1.919 | -1.308 | 0.370 |
| Cl8 | -2.030 | -3.107 | 0.207 |
| C9 | -2.280 | -0.934 | 1.797 |
| C10 | -2.264 | 0.546 | 2.025 |
| Cl11 | -3.495 | 1.423 | 1.061 |
| C12 | -0.471 | 0.151 | -1.070 |
| C13 | 0.731 | 0.692 | -1.436 |
| H14 | 4.348 | 1.925 | -2.159 |
| H15 | 2.946 | 1.313 | -3.032 |
| H16 | 2.776 | 2.571 | -1.823 |
| H17 | 2.732 | -1.088 | 0.595 |
| H18 | 0.523 | -2.095 | 1.241 |
| H19 | -2.683 | -0.904 | -0.316 |
| H20 | -1.582 | -1.389 | 2.463 |
| H21 | -3.263 | -1.337 | 2.026 |
| H22 | -2.494 | 0.782 | 3.062 |
| H23 | -1.279 | 0.989 | 1.761 |
| H24 | -1.369 | 0.559 | -1.522 |
| H25 | 0.849 | 1.465 | -2.202 |

**C[S@@](=O)C[C@@](O)(S)C#N**

Relaxed:
| atom | x (Å) | y (Å) | z (Å) |
| --- | --- | --- | --- |
| C1 | 1.819 | -1.089 | 1.571 |
| S2 | 0.199 | -0.351 | 1.381 |
| O3 | 0.343 | 1.095 | 1.723 |
| C4 | 0.178 | -0.413 | -0.433 |
| C5 | -0.893 | 0.545 | -0.973 |
| O6 | -0.572 | 1.878 | -0.724 |
| S7 | -0.950 | 0.273 | -2.772 |
| C8 | -2.215 | 0.203 | -0.399 |
| N9 | -3.235 | -0.073 | 0.073 |
| H10 | 2.552 | -0.468 | 1.060 |
| H11 | 2.026 | -1.116 | 2.639 |
| H12 | 1.802 | -2.100 | 1.169 |
| H13 | 1.145 | -0.078 | -0.810 |
| H14 | -0.023 | -1.443 | -0.729 |
| H15 | -0.287 | 1.934 | 0.209 |
| H16 | -1.888 | 1.204 | -2.984 |

10.1 kcal/mol higher:
| atom | x (Å) | y (Å) | z (Å) |
| --- | --- | --- | --- |
| C1 | 1.790 | -1.048 | 1.563 |
| S2 | 0.164 | -0.342 | 1.439 |
| O3 | 0.386 | 1.106 | 1.722 |
| C4 | 0.172 | -0.418 | -0.475 |
| C5 | -0.867 | 0.512 | -0.959 |
| O6 | -0.540 | 1.899 | -0.703 |
| S7 | -0.946 | 0.320 | -2.804 |
| C8 | -2.229 | 0.182 | -0.407 |
| N9 | -3.285 | -0.083 | 0.080 |
| H10 | 2.472 | -0.425 | 1.092 |
| H11 | 1.989 | -1.139 | 2.629 |
| H12 | 1.816 | -2.121 | 1.224 |
| H13 | 1.164 | -0.132 | -0.836 |
| H14 | -0.023 | -1.495 | -0.644 |
| H15 | -0.271 | 1.970 | 0.263 |
| H16 | -1.907 | 1.226 | -2.997 |

**C=CO[C@@H](/C=C/CC)Oc1ccccc1**

Relaxed:
| atom | x (Å) | y (Å) | z (Å) |
| --- | --- | --- | --- |
| C1 | -3.341 | -0.446 | -1.415 |
| C2 | -2.222 | -0.219 | -0.734 |
| O3 | -1.442 | 0.872 | -1.001 |
| C4 | -0.308 | 1.021 | -0.161 |
| C5 | -0.716 | 1.209 | 1.268 |
| C6 | -0.205 | 0.551 | 2.306 |
| C7 | -0.642 | 0.750 | 3.723 |
| C8 | -1.235 | -0.527 | 4.316 |
| O9 | 0.559 | -0.074 | -0.247 |
| C10 | 1.319 | -0.203 | -1.384 |
| C11 | 2.386 | -1.092 | -1.287 |
| C12 | 3.213 | -1.298 | -2.380 |
| C13 | 2.985 | -0.616 | -3.574 |
| C14 | 1.917 | 0.264 | -3.660 |
| C15 | 1.071 | 0.477 | -2.573 |
| H16 | -3.926 | -1.321 | -1.189 |
| H17 | -3.672 | 0.224 | -2.194 |
| H18 | -1.860 | -0.876 | 0.045 |
| H19 | 0.183 | 1.915 | -0.550 |
| H20 | -1.489 | 1.956 | 1.413 |
| H21 | 0.564 | -0.192 | 2.125 |
| H22 | -1.372 | 1.560 | 3.770 |
| H23 | 0.218 | 1.057 | 4.322 |
| H24 | -0.516 | -1.344 | 4.275 |
| H25 | -1.518 | -0.377 | 5.356 |
| H26 | -2.121 | -0.832 | 3.761 |
| H27 | 2.552 | -1.605 | -0.351 |
| H28 | 4.043 | -1.986 | -2.298 |
| H29 | 3.630 | -0.777 | -4.425 |
| H30 | 1.721 | 0.790 | -4.584 |
| H31 | 0.221 | 1.135 | -2.667 |

13.1 kcal/mol higher:
| atom | x (Å) | y (Å) | z (Å) |
| --- | --- | --- | --- |
| C1 | -3.341 | -0.446 | -1.415 |
| C2 | -2.222 | -0.219 | -0.734 |
| O3 | -1.442 | 0.872 | -1.001 |
| C4 | -0.308 | 1.021 | -0.161 |
| C5 | -0.716 | 1.209 | 1.268 |
| C6 | -0.205 | 0.551 | 2.306 |
| C7 | -0.642 | 0.750 | 3.723 |
| C8 | -1.235 | -0.527 | 4.316 |
| O9 | 0.559 | -0.074 | -0.247 |
| C10 | 1.319 | -0.203 | -1.384 |
| C11 | 2.386 | -1.092 | -1.287 |
| C12 | 3.213 | -1.298 | -2.380 |
| C13 | 2.985 | -0.616 | -3.574 |
| C14 | 1.917 | 0.264 | -3.660 |
| C15 | 1.071 | 0.477 | -2.573 |
| H16 | -4.043 | -1.497 | -1.143 |
| H17 | -3.672 | 0.224 | -2.194 |
| H18 | -1.860 | -0.876 | 0.045 |
| H19 | 0.183 | 1.915 | -0.550 |
| H20 | -1.489 | 1.956 | 1.413 |
| H21 | 0.564 | -0.192 | 2.125 |
| H22 | -1.372 | 1.560 | 3.770 |
| H23 | 0.218 | 1.057 | 4.322 |
| H24 | -0.516 | -1.344 | 4.275 |
| H25 | -1.518 | -0.377 | 5.356 |
| H26 | -2.121 | -0.832 | 3.761 |
| H27 | 2.552 | -1.605 | -0.351 |
| H28 | 4.043 | -1.986 | -2.298 |
| H29 | 3.630 | -0.777 | -4.425 |
| H30 | 1.721 | 0.790 | -4.584 |
| H31 | 0.221 | 1.135 | -2.667 |

**F[C@@H]1O[C@@H]1c1ccc(Cl)cc1**

Relaxed:
| atom | x (Å) | y (Å) | z (Å) |
| --- | --- | --- | --- |
| F1 | 2.334 | -1.481 | 0.925 |
| C2 | 2.333 | -1.448 | -0.425 |
| O3 | 2.584 | -0.212 | -0.988 |
| C4 | 1.244 | -0.763 | -1.117 |
| C5 | 0.150 | -0.079 | -0.390 |
| C6 | 0.402 | 0.799 | 0.663 |
| C7 | -0.649 | 1.410 | 1.332 |
| C8 | -1.955 | 1.137 | 0.945 |
| Cl9 | -3.266 | 1.899 | 1.779 |
| C10 | -2.226 | 0.271 | -0.105 |
| C11 | -1.166 | -0.330 | -0.771 |
| H12 | 2.869 | -2.297 | -0.828 |
| H13 | 1.005 | -1.087 | -2.124 |
| H14 | 1.421 | 1.008 | 0.949 |
| H15 | -0.463 | 2.094 | 2.147 |
| H16 | -3.248 | 0.077 | -0.395 |
| H17 | -1.370 | -0.999 | -1.598 |

188.4 kcal/mol higher:
| atom | x (Å) | y (Å) | z (Å) |
| --- | --- | --- | --- |
| F1 | 2.498 | -1.304 | 0.939 |
| C2 | 2.409 | -1.268 | -0.368 |
| O3 | 2.653 | -0.200 | -0.941 |
| C4 | 0.974 | -0.810 | -1.121 |
| C5 | 0.359 | -0.005 | -0.503 |
| C6 | 0.280 | 0.759 | 0.670 |
| C7 | -0.537 | 1.370 | 1.282 |
| C8 | -1.843 | 1.168 | 1.003 |
| Cl9 | -3.219 | 1.693 | 1.837 |
| C10 | -2.246 | 0.250 | 0.001 |
| C11 | -1.180 | -0.355 | -0.843 |
| H12 | 2.908 | -2.392 | -0.761 |
| H13 | 1.038 | -1.313 | -2.245 |
| H14 | 1.367 | 1.136 | 1.166 |
| H15 | -0.417 | 1.909 | 2.241 |
| H16 | -3.257 | -0.071 | -0.408 |
| H17 | -1.550 | -0.814 | -1.656 |

**O=C/C=C\C=C\c1cccs1**

Relaxed:
| atom | x (Å) | y (Å) | z (Å) |
| --- | --- | --- | --- |
| O1 | -4.673 | -2.058 | 0.235 |
| C2 | -3.599 | -1.493 | 0.185 |
| C3 | -3.459 | -0.042 | 0.316 |
| C4 | -2.286 | 0.625 | 0.272 |
| C5 | -0.968 | 0.062 | 0.092 |
| C6 | 0.135 | 0.837 | 0.070 |
| C7 | 1.492 | 0.374 | -0.100 |
| C8 | 2.624 | 1.155 | -0.128 |
| C9 | 3.813 | 0.406 | -0.312 |
| C10 | 3.569 | -0.934 | -0.421 |
| S11 | 1.899 | -1.290 | -0.300 |
| H12 | -2.677 | -2.075 | 0.034 |
| H13 | -4.385 | 0.498 | 0.458 |
| H14 | -2.316 | 1.704 | 0.384 |
| H15 | -0.864 | -1.009 | -0.028 |
| H16 | 0.024 | 1.909 | 0.191 |
| H17 | 2.591 | 2.229 | -0.023 |
| H18 | 4.801 | 0.836 | -0.362 |
| H19 | 4.279 | -1.730 | -0.563 |

23.8 kcal/mol higher:
| atom | x (Å) | y (Å) | z (Å) |
| --- | --- | --- | --- |
| O1 | -4.714 | -2.047 | 0.215 |
| C2 | -3.612 | -1.521 | 0.141 |
| C3 | -3.432 | 0.009 | 0.320 |
| C4 | -2.261 | 0.627 | 0.300 |
| C5 | -1.012 | 0.078 | 0.112 |
| C6 | 0.091 | 0.819 | 0.075 |
| C7 | 1.482 | 0.365 | -0.132 |
| C8 | 2.637 | 1.142 | -0.148 |
| C9 | 3.709 | 0.427 | -0.309 |
| C10 | 3.530 | -0.911 | -0.447 |
| S11 | 1.890 | -1.294 | -0.273 |
| H12 | -2.667 | -2.132 | -0.019 |
| H13 | -4.398 | 0.450 | 0.470 |
| H14 | -2.318 | 1.708 | 0.335 |
| H15 | -0.812 | -1.008 | -0.023 |
| H16 | 0.087 | 1.966 | 0.225 |
| H17 | 2.598 | 2.214 | -0.056 |
| H18 | 4.808 | 0.910 | -0.299 |
| H19 | 4.244 | -1.709 | -0.514 |